Bond lengths and angles of CC(=O)O/C=C/OCc1ccc(Cl)cc1, computed (gas phase, atoms numbered as in the SMILES, hydrogens last)

bond: length (Å)
- C1-C2: 1.497
- C2=O3: 1.202
- C2-O4: 1.356
- O4-C5: 1.389
- C5=C6: 1.332
- C6-O7: 1.357
- O7-C8: 1.420
- C8-C9: 1.507
- C9:C10: 1.391
- C10:C11: 1.391
- C11:C12: 1.387
- C12-Cl13: 1.731
- C12:C14: 1.390
- C14:C15: 1.388
- C15:C9: 1.393

angle: value (degrees)
- C1-C2-O3: 126.0
- C1-C2-O4: 110.3
- O3-C2-O4: 123.7
- C2-O4-C5: 116.2
- O4-C5-C6: 117.0
- C5-C6-O7: 126.6
- C6-O7-C8: 116.3
- O7-C8-C9: 113.3
- C8-C9-C10: 120.5
- C8-C9-C15: 120.3
- C10-C9-C15: 119.2
- C9-C10-C11: 120.9
- C10-C11-C12: 118.9
- C11-C12-Cl13: 119.5